Calculated enthalpies of isomers (isolated molecules, 298.15 K)

C11H15N3O3 (±0.012 eV):

| isomer | ΔH relative to the lowest isomer listed (eV) |
| --- | --- |
| COC(=O)C[C@](C)(C/C=N\O)c1cccnn1 | 0.048 |
| COC(=O)C[C@](C)(C/C=N/O)c1cccnn1 | 0.000 |

C9H11F3N6O2 (±0.013 eV):

| isomer | ΔH relative to the lowest isomer listed (eV) |
| --- | --- |
| O=[N+]([O-])[C@H]1CNC[C@@](/C=N\c2cnn[nH]2)(C(F)(F)F)C1 | 0.307 |
| O=[N+]([O-])[C@H]1CNC[C@](/C=N/c2cnn[nH]2)(C(F)(F)F)C1 | 0.057 |
| O=[N+]([O-])[C@H]1CNC[C@@](/C=N/c2cnn[nH]2)(C(F)(F)F)C1 | 0.000 |
| O=[N+]([O-])[C@H]1CNC[C@](/C=N\c2cnn[nH]2)(C(F)(F)F)C1 | 0.328 |

C16H28BrN3O2S (±0.014 eV):

| isomer | ΔH relative to the lowest isomer listed (eV) |
| --- | --- |
| C=CN1CSC[C@H](OC)[C@H]2N(/C=N/O)CC[C@@]2(Br)[C@H]1C(C)(C)C | 0.112 |
| C=CN1CSC[C@H](OC)[C@H]2N(/C=N/O)CC[C@]2(Br)[C@H]1C(C)(C)C | 0.000 |
| C=CN1CSC[C@H](OC)[C@H]2N(/C=N\O)CC[C@@]2(Br)[C@H]1C(C)(C)C | 0.242 |
| C=CN1CSC[C@H](OC)[C@H]2N(/C=N\O)CC[C@@]2(Br)[C@@H]1C(C)(C)C | 0.046 |

C7H10O4 (±0.009 eV):

| isomer | ΔH relative to the lowest isomer listed (eV) |
| --- | --- |
| CC(=O)C[C@H]1O[C@H]1OC(C)=O | 0.000 |
| CC(=O)C[C@H]1O[C@@H]1OC(C)=O | 0.012 |

C11H16N2S (±0.01 eV):

| isomer | ΔH relative to the lowest isomer listed (eV) |
| --- | --- |
| CSCN(C)/C=C/c1ccc(N)cc1 | 0.000 |
| CSCN(C)/C=C\c1ccc(N)cc1 | 0.174 |

C11H13N2O4P (±0.012 eV):

| isomer | ΔH relative to the lowest isomer listed (eV) |
| --- | --- |
| CP(C)/C=N/OC(=O)Cc1ccc([N+](=O)[O-])cc1 | 0.016 |
| CP(C)/C=N\OC(=O)Cc1ccc([N+](=O)[O-])cc1 | 0.000 |

C14H12BN3O4 (±0.04 eV):

| isomer | ΔH relative to the lowest isomer listed (eV) |
| --- | --- |
| N#Cc1onnc1B(O)O/C=C\[C@H]1OCCc2ccccc21 | 2.344 |
| N#Cc1cc(C(=O)n2cc3c(c2)OCCC3)c(B(O)O)cn1 | 0.000 |

C7H12S2 (±0.018 eV):

| isomer | ΔH relative to the lowest isomer listed (eV) |
| --- | --- |
| C1CC[C@@H]2SCS[C@@H]2C1 | 0.027 |
| S[C@H]1CC[C@@H]2CCS[C@@H]21 | 0.060 |
| C1C[C@H]2CCS[C@@H]2CS1 | 0.000 |
| C1CS[C@H]2SCC[C@H]2C1 | 0.083 |
| C1CS[C@H]2CCS[C@@H]2C1 | 0.009 |
| C1SC[C@@H]2CC[C@@H]2CS1 | 1.120 |